Computed conformers (isolated molecules, atoms numbered as in the SMILES, hydrogens last, ±0.1 kcal/mol):

**CSCS[C@]1(N(C)CCl)COC[C@H](C)C1**

{"conformer": "1", "shape": "C1-S2-C3-S4 -65°; S2-C3-S4-C5 -86°; C3-S4-C5-N6 50°; S4-C5-N6-C7 -107°; C5-N6-C8-Cl9 100°; S4 on C5 equatorial; N6 on C5 axial; C14 on C13 equatorial", "relative_energy_kcal_per_mol": 0.00}
{"conformer": "2", "shape": "C1-S2-C3-S4 -177°; S2-C3-S4-C5 -107°; C3-S4-C5-N6 45°; S4-C5-N6-C7 -143°; C5-N6-C8-Cl9 88°; S4 on C5 equatorial; N6 on C5 axial; C14 on C13 equatorial", "relative_energy_kcal_per_mol": 0.57}
{"conformer": "3", "shape": "C1-S2-C3-S4 -60°; S2-C3-S4-C5 -68°; C3-S4-C5-N6 -153°; S4-C5-N6-C7 -96°; C5-N6-C8-Cl9 102°; S4 on C5 equatorial; N6 on C5 axial; C14 on C13 equatorial", "relative_energy_kcal_per_mol": 1.21}
{"conformer": "4", "shape": "C1-S2-C3-S4 -175°; S2-C3-S4-C5 -101°; C3-S4-C5-N6 47°; S4-C5-N6-C7 71°; C5-N6-C8-Cl9 -95°; S4 on C5 equatorial; N6 on C5 axial; C14 on C13 equatorial", "relative_energy_kcal_per_mol": 1.33}
{"conformer": "5", "shape": "C1-S2-C3-S4 -178°; S2-C3-S4-C5 -96°; C3-S4-C5-N6 179°; S4-C5-N6-C7 49°; C5-N6-C8-Cl9 75°; S4 on C5 equatorial; N6 on C5 axial; C14 on C13 equatorial", "relative_energy_kcal_per_mol": 2.57}

**CSCS[C@H]1CC[C@H]2CCC[C@H]([Si](C)(C)C)[C@@H]2CC1**

{"conformer": "1", "shape": "C1-S2-C3-S4 -64°; S2-C3-S4-C5 -58°; C3-S4-C5-C6 180°; C11-C12-Si13-C14 -92°; C7 on C8 equatorial; Si13 on C12 axial; C18 on C17 equatorial", "relative_energy_kcal_per_mol": 0.00}
{"conformer": "2", "shape": "C1-S2-C3-S4 -170°; S2-C3-S4-C5 69°; C3-S4-C5-C6 69°; C11-C12-Si13-C14 147°; C7 on C8 equatorial; Si13 on C12 axial; C18 on C17 equatorial", "relative_energy_kcal_per_mol": 1.69}
{"conformer": "3", "shape": "C1-S2-C3-S4 172°; S2-C3-S4-C5 -64°; C3-S4-C5-C6 -176°; C11-C12-Si13-C14 -91°; C7 on C8 equatorial; Si13 on C12 axial; C18 on C17 equatorial", "relative_energy_kcal_per_mol": 1.83}
{"conformer": "4", "shape": "C1-S2-C3-S4 72°; S2-C3-S4-C5 -158°; C3-S4-C5-C6 74°; C11-C12-Si13-C14 -92°; C7 on C8 equatorial; Si13 on C12 axial; C18 on C17 equatorial", "relative_energy_kcal_per_mol": 1.89}
{"conformer": "5", "shape": "C1-S2-C3-S4 64°; S2-C3-S4-C5 87°; C3-S4-C5-C6 170°; C11-C12-Si13-C14 -92°; C7 on C8 equatorial; Si13 on C12 axial; C18 on C17 equatorial", "relative_energy_kcal_per_mol": 2.04}

**CSCS[C@H]1CC[C@H]2CCC[C@@H]([Si](C)(C)C)[C@H]2CC1**

{"conformer": "1", "shape": "C1-S2-C3-S4 62°; S2-C3-S4-C5 57°; C3-S4-C5-C6 52°; C11-C12-Si13-C14 -78°; C7 on C8 equatorial; Si13 on C12 equatorial; C18 on C17 axial", "relative_energy_kcal_per_mol": 0.00}
{"conformer": "2", "shape": "C1-S2-C3-S4 -62°; S2-C3-S4-C5 -53°; C3-S4-C5-C6 177°; C11-C12-Si13-C14 -72°; C7 on C8 equatorial; Si13 on C12 equatorial; C18 on C17 axial", "relative_energy_kcal_per_mol": 2.16}
{"conformer": "3", "shape": "C1-S2-C3-S4 60°; S2-C3-S4-C5 -108°; C3-S4-C5-C6 154°; C11-C12-Si13-C14 167°; C7 on C8 equatorial; Si13 on C12 equatorial; C18 on C17 axial", "relative_energy_kcal_per_mol": 2.54}
{"conformer": "4", "shape": "C1-S2-C3-S4 -161°; S2-C3-S4-C5 -153°; C3-S4-C5-C6 165°; C11-C12-Si13-C14 -77°; C7 on C8 equatorial; Si13 on C12 equatorial; C18 on C17 axial", "relative_energy_kcal_per_mol": 4.45}
{"conformer": "5", "shape": "C1-S2-C3-S4 73°; S2-C3-S4-C5 -166°; C3-S4-C5-C6 69°; C11-C12-Si13-C14 -72°; C7 on C8 equatorial; Si13 on C12 equatorial; C18 on C17 axial", "relative_energy_kcal_per_mol": 4.53}

**CSCSC[C@H](CF)[C@H]1CSCN1**

{"conformer": "1", "shape": "C1-S2-C3-S4 64°; S2-C3-S4-C5 61°; C3-S4-C5-C6 169°; S4-C5-C6-C7 -75°; C5-C6-C7-F8 -67°", "relative_energy_kcal_per_mol": 0.00}
{"conformer": "2", "shape": "C1-S2-C3-S4 -64°; S2-C3-S4-C5 -64°; C3-S4-C5-C6 174°; S4-C5-C6-C7 -72°; C5-C6-C7-F8 -69°", "relative_energy_kcal_per_mol": 0.45}
{"conformer": "3", "shape": "C1-S2-C3-S4 71°; S2-C3-S4-C5 -161°; C3-S4-C5-C6 98°; S4-C5-C6-C7 64°; C5-C6-C7-F8 58°", "relative_energy_kcal_per_mol": 0.48}
{"conformer": "4", "shape": "C1-S2-C3-S4 63°; S2-C3-S4-C5 58°; C3-S4-C5-C6 96°; S4-C5-C6-C7 -61°; C5-C6-C7-F8 -176°", "relative_energy_kcal_per_mol": 1.50}
{"conformer": "5", "shape": "C1-S2-C3-S4 164°; S2-C3-S4-C5 -70°; C3-S4-C5-C6 -99°; S4-C5-C6-C7 63°; C5-C6-C7-F8 56°", "relative_energy_kcal_per_mol": 1.70}